Proton affinities, calculated (gas phase, 298.15 K, ±0.5 kcal/mol)

**CC#Cc1ccc(CCO)cc1**

ion formed              atom  proton affinity (kcal/mol)
CC#Cc1ccc(CC[OH2+])cc1  O     195.0

**CC(N)CCC(N)=O**

ion formed          atom  proton affinity (kcal/mol)
CC([NH3+])CCC(N)=O  N     237.9